Conformers, calculated (isolated molecules, atoms numbered as in the SMILES, hydrogens last, machine-learned potential, ±0.004 eV)

CC(C)[C@@H]1CC[C@@H](Br)C[C@H]1S:

conformer: shape | relative energy (eV)
1: C1-C2-C4-C5 64°; C9-C10-S11-H28 63°; C2 on C4 equatorial; Br8 on C7 equatorial; S11 on C10 equatorial | 0.000
2: C1-C2-C4-C5 82°; C9-C10-S11-H28 -48°; C2 on C4 equatorial; Br8 on C7 equatorial; S11 on C10 equatorial | 0.080
3: C1-C2-C4-C5 83°; C9-C10-S11-H28 -166°; C2 on C4 equatorial; Br8 on C7 equatorial; S11 on C10 equatorial | 0.132
4: C1-C2-C4-C5 -136°; C9-C10-S11-H28 -171°; C2 on C4 equatorial; Br8 on C7 equatorial; S11 on C10 equatorial | 0.165
5: C1-C2-C4-C5 -174°; C9-C10-S11-H28 -157°; C2 on C4 axial; Br8 on C7 axial; S11 on C10 axial | 0.201

CC(C)[C@@H]1CC[C@H](Br)C[C@@H]1S:

1: C1-C2-C4-C5 -59°; C9-C10-S11-H28 -57°; C2 on C4 equatorial; Br8 on C7 axial; S11 on C10 axial | 0.000
2: C1-C2-C4-C5 -61°; C9-C10-S11-H28 26°; C2 on C4 equatorial; Br8 on C7 axial; S11 on C10 axial | 0.054
3: C1-C2-C4-C5 -89°; C9-C10-S11-H28 155°; C2 on C4 equatorial; Br8 on C7 axial; S11 on C10 axial | 0.096
4: C1-C2-C4-C5 -59°; C9-C10-S11-H28 171° | 0.145
5: C1-C2-C4-C5 -87°; C9-C10-S11-H28 38°; C2 on C4 equatorial; Br8 on C7 axial; S11 on C10 axial | 0.153

C=C[C@@H]1C=C(OC(C)=O)C1:

1: C1-C2-C3-C4 -130°; C4-C5-O6-C7 0°; C5-O6-C7-C8 -179° | 0.000
2: C1-C2-C3-C4 -2°; C4-C5-O6-C7 0°; C5-O6-C7-C8 -178° | 0.012
3: C1-C2-C3-C4 -130°; C4-C5-O6-C7 176°; C5-O6-C7-C8 179° | 0.050
4: C1-C2-C3-C4 -3°; C4-C5-O6-C7 -175°; C5-O6-C7-C8 -180° | 0.064

C=C[C@@H](C=O)CB(O)O:

1: C1-C2-C3-C4 -27°; C2-C3-C4-O5 124°; C2-C3-C6-B7 65°; C3-C6-B7-O8 18°; C6-B7-O8-H17 178° | 0.000
2: C1-C2-C3-C4 -112°; C2-C3-C4-O5 -110°; C2-C3-C6-B7 63°; C3-C6-B7-O8 -152°; C6-B7-O8-H17 -177° | 0.028
3: C1-C2-C3-C4 126°; C2-C3-C4-O5 -128°; C2-C3-C6-B7 66°; C3-C6-B7-O8 -142°; C6-B7-O8-H17 3° | 0.043

CSc1ccc(NC(C)=O)c(C(=O)O)c1:

1: C1-S2-C3-C4 73°; C5-C6-N7-C8 -2°; C6-N7-C8-C9 -177°; C6-C11-C12-O13 1°; C11-C12-O14-H25 -179°; hydrogen bond N7-H···O13 1.82 Å | 0.000
2: C1-S2-C3-C4 -121°; C5-C6-N7-C8 1°; C6-N7-C8-C9 177°; C6-C11-C12-O13 -1°; C11-C12-O14-H25 180°; hydrogen bond N7-H···O13 1.83 Å | 0.008
3: C1-S2-C3-C4 178°; C5-C6-N7-C8 -5°; C6-N7-C8-C9 180°; C6-C11-C12-O13 -177°; C11-C12-O14-H25 180° | 0.132
4: C1-S2-C3-C4 56°; C5-C6-N7-C8 -2°; C6-N7-C8-C9 178°; C6-C11-C12-O13 -180°; C11-C12-O14-H25 180° | 0.184
5: C1-S2-C3-C4 -2°; C5-C6-N7-C8 -11°; C6-N7-C8-C9 -177°; C6-C11-C12-O13 23°; C11-C12-O14-H25 8°; hydrogen bond N7-H···O13 1.86 Å | 0.226

Cc1ncccc1CSc1cccnc1:

1: C6-C7-C8-S9 99°; C7-C8-S9-C10 -59°; C8-S9-C10-C11 93° | 0.000
2: C6-C7-C8-S9 72°; C7-C8-S9-C10 60°; C8-S9-C10-C11 -83° | 0.012
3: C6-C7-C8-S9 98°; C7-C8-S9-C10 -62°; C8-S9-C10-C11 -87° | 0.015